Computed positions (Å), displacements from the relaxed shape (Å), forces (eV/Å, ±0.009) and work on the way back, half of force times distance (eV), distorted molecules. Atoms in the order of the SMILES, hydrogens last

O=C(O)/C=C/C=C/C=C/OC(F)(F)F

21
positions, displacements, forces, work
O -0.76 -2.79 3.98 0.00 0.00 0.00 0.00 0.00 0.00 0.00
C -0.27 -1.73 4.27 0.00 0.00 0.00 0.00 0.01 0.03 0.00
O 0.01 -1.38 5.54 0.00 0.00 0.00 0.00 0.01 -0.03 0.00
C 0.08 -0.65 3.32 0.00 0.00 0.00 0.02 0.01 0.00 0.00
C -0.13 -0.81 2.01 0.00 0.00 0.00 -0.02 -0.03 -0.01 0.00
C 0.19 0.18 1.02 0.00 0.00 0.00 0.02 0.02 -0.01 0.00
C -0.02 0.00 -0.30 0.00 0.00 0.00 -0.02 -0.03 0.01 0.00
C 0.28 0.98 -1.31 0.00 0.00 0.00 0.01 0.03 -0.05 0.00
C 0.05 0.75 -2.60 0.00 0.00 0.00 -0.04 -0.11 0.08 0.00
O 0.36 1.73 -3.53 0.00 0.00 0.00 0.08 0.38 -0.68 0.00
C 0.07 1.42 -4.82 0.00 0.00 0.00 0.58 1.69 -1.26 0.00
F 0.46 2.55 -5.63 0.04 0.10 -0.07 -1.02 -3.03 2.20 0.25
F 0.73 0.34 -5.23 0.00 0.00 0.00 -0.11 0.67 -0.10 0.00
F -1.22 1.18 -5.00 0.00 0.00 0.00 0.52 0.39 -0.18 0.00
H -0.25 -2.13 6.09 0.00 0.00 0.00 -0.01 -0.02 0.01 0.00
H 0.51 0.25 3.73 0.00 0.00 0.00 0.00 0.00 0.01 0.00
H -0.56 -1.75 1.67 0.00 0.00 0.00 0.01 0.01 0.00 0.00
H 0.62 1.12 1.36 0.00 0.00 0.00 0.00 0.00 0.00 0.00
H -0.46 -0.94 -0.63 0.00 0.00 0.00 0.00 0.00 0.00 0.00
H 0.71 1.93 -1.01 0.00 0.00 0.00 0.00 0.00 0.00 0.00
H -0.38 -0.16 -2.99 0.00 0.00 0.00 -0.01 -0.01 -0.01 0.00

Sum of the work: 0.25 eV. Energy above the relaxed shape: 0.29 eV

C/C(=C\c1cccs1)S(C)(=O)=O

22
positions, displacements, forces, work
C 0.75 -1.69 0.90 0.03 -0.11 0.06 -12.61 6.58 -16.40 1.04
C 0.62 -0.19 0.88 0.09 -0.10 0.06 -5.18 2.88 -2.41 0.45
C -0.28 0.62 0.15 0.09 0.01 0.05 -0.34 -7.19 -2.48 0.11
C -1.41 0.05 -1.11 -0.05 -0.07 -0.29 9.67 2.81 8.76 1.61
C -2.31 0.84 -1.50 -0.03 -0.08 -0.03 -1.55 7.93 0.38 0.30
C -3.24 0.13 -2.18 -0.10 -0.08 0.15 -2.62 7.55 -1.43 0.28
C -2.93 -1.05 -2.24 -0.06 0.08 0.10 0.16 -15.25 -3.16 0.77
S -1.52 -1.52 -1.24 0.06 0.01 0.05 -2.01 -3.61 -2.23 0.13
S 1.47 0.87 1.93 -0.12 0.03 0.06 6.90 -19.99 0.22 0.71
C 3.01 0.78 1.08 -0.16 0.09 -0.02 1.49 -7.09 4.28 0.48
O 1.59 0.18 3.17 -0.07 0.01 0.03 -0.04 0.25 0.75 -0.01
O 1.22 2.09 1.79 0.01 -0.14 -0.03 -5.88 20.32 -1.08 1.44
H 0.00 -2.20 1.24 0.23 -0.12 0.19 -4.89 -2.51 1.70 0.25
H 1.00 -1.98 -0.12 -0.09 -0.03 0.00 0.06 -0.37 0.14 0.00
H 1.36 -1.78 1.40 -0.06 0.09 -0.22 18.82 -3.66 14.86 2.36
H -0.39 1.59 0.31 -0.03 -0.09 0.08 -0.14 3.71 0.50 0.14
H -2.24 2.00 -1.30 0.07 0.01 0.01 -0.43 -2.46 -0.50 0.03
H -3.79 0.62 -2.88 0.13 -0.04 0.04 -2.25 0.80 -1.33 0.19
H -3.40 -1.99 -3.01 -0.03 -0.09 -0.11 1.27 3.16 2.62 0.31
H 3.34 1.20 0.26 0.21 0.03 0.14 0.14 2.88 -4.95 0.29
H 3.42 -0.39 0.95 -0.01 -0.03 -0.07 -1.44 2.57 0.30 0.04
H 3.75 1.07 1.77 -0.12 -0.13 0.02 0.85 0.68 1.47 0.08

Sum of the work: 11.00 eV. Energy above the relaxed shape: 10.56 eV

CN(C)/C=C/c1cccc(C2CCC2)c1

34
positions, displacements, forces, work
C 3.10 -1.64 -3.29 -0.04 -0.03 0.02 1.87 4.87 -3.20 0.14
N 2.07 -2.25 -2.61 0.01 0.02 -0.02 -0.35 -1.84 -1.13 0.01
C 2.43 -3.68 -2.53 0.13 -0.02 -0.22 -6.42 3.81 13.62 1.95
C 1.44 -1.51 -1.64 -0.02 0.00 -0.04 -1.61 -1.77 3.55 0.05
C 0.92 -2.10 -0.43 -0.04 -0.14 0.00 0.22 3.57 -0.23 0.25
C 0.27 -1.22 0.65 0.02 -0.10 0.12 -1.67 3.61 -3.96 0.43
C 0.01 -1.50 2.00 -0.16 0.03 0.14 8.49 -10.38 -11.64 1.65
C -0.44 -0.64 2.70 0.04 0.11 -0.11 -4.99 4.30 14.83 0.68
C -1.08 0.50 2.52 -0.02 0.04 0.08 2.85 -1.43 -9.52 0.44
C -1.06 0.89 1.10 -0.05 0.00 -0.01 1.47 -1.24 0.85 0.04
C -1.65 2.11 0.61 0.01 -0.06 -0.08 -2.70 2.65 4.60 0.28
C -1.44 3.49 1.42 -0.14 0.00 0.00 5.45 -0.64 0.50 0.38
C -2.88 3.86 1.25 -0.12 -0.08 0.00 3.26 4.55 -3.21 0.38
C -3.18 2.53 0.95 -0.04 0.08 -0.11 0.43 -6.07 2.71 0.40
C -0.28 0.10 0.22 0.09 0.02 0.04 -0.37 -2.11 1.64 0.00
H 2.81 -0.48 -3.57 -0.03 0.11 -0.02 0.70 -2.77 0.64 0.17
H 3.36 -2.13 -4.24 0.03 0.02 -0.01 -0.68 0.04 0.09 0.01
H 4.11 -1.58 -2.84 0.05 0.00 -0.12 -0.46 -0.07 0.82 0.06
H 2.75 -4.17 -3.25 0.06 -0.03 -0.05 3.23 -3.75 -7.48 -0.34
H 1.37 -4.28 -2.08 0.01 -0.13 -0.04 2.94 1.55 -1.51 0.06
H 3.12 -3.71 -1.54 0.11 0.09 -0.06 -1.00 -0.57 -2.33 0.01
H 1.28 -0.41 -1.83 -0.11 0.05 0.02 0.57 -1.68 0.11 0.07
H 1.00 -3.09 -0.06 -0.10 -0.09 0.09 0.55 -0.97 -0.61 0.01
H 0.69 -2.39 2.09 0.07 0.08 -0.07 -1.38 0.36 1.95 0.10
H -0.48 -1.07 3.82 0.05 0.01 -0.02 0.08 1.43 -1.76 -0.03
H -1.57 1.07 3.07 -0.01 0.01 -0.12 -3.84 4.34 5.58 0.29
H -1.60 2.41 -0.35 -0.07 0.10 0.03 1.10 0.20 -4.11 0.09
H -0.47 4.05 1.08 0.04 -0.06 0.10 -2.13 -0.07 -0.52 0.07
H -0.94 3.34 2.42 0.11 0.04 -0.04 -1.74 -0.48 -0.23 0.10
H -2.90 4.49 0.32 0.00 -0.01 -0.01 -0.27 -0.28 0.59 0.00
H -3.20 4.46 2.00 0.03 -0.02 -0.07 -1.86 1.11 2.26 0.12
H -3.30 2.03 1.96 0.09 0.05 -0.05 -0.55 0.08 -1.19 -0.01
H -3.91 2.22 0.28 -0.02 0.02 -0.04 -1.44 -0.32 -1.03 -0.03
H -0.29 0.44 -0.79 0.07 0.04 0.07 0.27 -0.06 -0.69 0.02

Sum of the work: 7.87 eV. Energy above the relaxed shape: 7.82 eV

C=C[C@@H](N/C=C\CC(=O)O)OC(F)(F)F

25
positions, displacements, forces, work
C -0.52 2.84 -1.26 0.04 -0.09 0.02 -1.02 6.16 -0.92 0.31
C -1.33 1.88 -1.54 0.00 0.00 0.00 -1.19 -2.96 -0.30 0.00
C -0.91 0.46 -1.31 0.00 0.00 0.00 -0.23 -0.32 -0.07 0.00
N 0.18 0.31 -0.42 0.00 0.00 0.00 -0.01 -0.05 -0.02 0.00
C 0.03 0.70 0.90 0.00 0.00 0.00 0.00 0.00 0.03 0.00
C 0.95 0.49 1.86 0.00 0.00 0.00 0.02 0.00 -0.01 0.00
C 2.27 -0.19 1.59 0.00 0.00 0.00 -0.01 0.01 0.03 0.00
C 2.06 -1.65 1.33 0.00 0.00 0.00 -0.02 -0.02 -0.06 0.00
O 1.73 -2.12 0.27 0.00 0.00 0.00 0.01 0.02 0.04 0.00
O 2.22 -2.41 2.43 0.00 0.00 0.00 -0.01 -0.05 0.00 0.00
O -2.14 -0.20 -0.82 0.00 0.00 0.00 0.01 -0.07 -0.01 0.00
C -2.28 -1.48 -1.19 0.00 0.00 0.00 0.00 0.05 0.03 0.00
F -2.44 -1.61 -2.52 0.00 0.00 0.00 0.01 -0.01 0.00 0.00
F -3.36 -1.97 -0.60 0.00 0.00 0.00 -0.02 -0.02 0.00 0.00
F -1.23 -2.24 -0.86 0.00 0.00 0.00 -0.01 0.00 -0.01 0.00
H -0.90 3.93 -1.51 0.00 0.00 0.00 0.87 -2.33 0.56 0.00
H 0.42 2.82 -0.85 0.00 0.00 0.00 1.53 -0.59 0.71 0.00
H -2.31 2.00 -1.98 0.00 0.00 0.00 0.07 0.17 0.02 0.00
H -0.65 -0.01 -2.25 0.00 0.00 0.00 0.02 -0.03 -0.01 0.00
H 0.71 -0.55 -0.55 0.00 0.00 0.00 -0.01 0.02 0.00 0.00
H -0.88 1.23 1.14 0.00 0.00 0.00 0.01 -0.01 0.00 0.00
H 0.73 0.82 2.86 0.00 0.00 0.00 0.00 0.00 0.00 0.00
H 2.94 -0.06 2.44 0.00 0.00 0.00 -0.01 0.00 -0.01 0.00
H 2.73 0.23 0.70 0.00 0.00 0.00 0.00 0.01 -0.01 0.00
H 2.00 -3.32 2.17 0.00 0.00 0.00 0.01 0.05 0.01 0.00

Sum of the work: 0.31 eV. Energy above the relaxed shape: 0.35 eV